Conformers, calculated (gas phase, atoms numbered as in the SMILES, hydrogens last, from a machine-learned potential, ±0.004 eV)

**O=C(N[C@@H]1CCCCCC[C@@H]1[C@@H](O)Cl)[C@H]1CCCNCSC1**

conformer	shape	relative energy (eV)
1	O1-C2-N3-C4 0°; C2-N3-C4-C5 -135°; C10-C11-C12-O13 -179°; C11-C12-O13-H39 66°; O1-C2-C15-C16 -14°; hydrogen bond O13-H···O1 1.76 Å	0.000
2	O1-C2-N3-C4 -7°; C2-N3-C4-C5 -134°; C10-C11-C12-O13 176°; C11-C12-O13-H39 62°; O1-C2-C15-C16 110°; hydrogen bond O13-H···O1 1.74 Å	0.120
3	O1-C2-N3-C4 8°; C2-N3-C4-C5 -146°; C10-C11-C12-O13 -48°; C11-C12-O13-H39 -170°; O1-C2-C15-C16 100°	0.184
4	O1-C2-N3-C4 4°; C2-N3-C4-C5 -87°; C10-C11-C12-O13 59°; C11-C12-O13-H39 61°; O1-C2-C15-C16 -87°	0.195
5	O1-C2-N3-C4 -6°; C2-N3-C4-C5 -152°; C10-C11-C12-O13 -62°; C11-C12-O13-H39 180°; O1-C2-C15-C16 107°	0.291

**O=C(N[C@@H]1CCCCCC[C@@H]1[C@H](O)Cl)[C@@H]1CCCNCSC1**

conformer	shape	relative energy (eV)
1	O1-C2-N3-C4 -4°; C2-N3-C4-C5 -147°; C10-C11-C12-O13 64°; C11-C12-O13-H39 179°; O1-C2-C15-C16 -118°	0.000
2	O1-C2-N3-C4 -9°; C2-N3-C4-C5 -138°; C10-C11-C12-O13 -68°; C11-C12-O13-H39 -57°; O1-C2-C15-C16 78°; hydrogen bond O13-H···O1 1.73 Å	0.051
3	O1-C2-N3-C4 -8°; C2-N3-C4-C5 -76°; C10-C11-C12-O13 174°; C11-C12-O13-H39 178°; O1-C2-C15-C16 169°; hydrogen bond N3-H···O13 2.15 Å	0.083
4	O1-C2-N3-C4 0°; C2-N3-C4-C5 -80°; C10-C11-C12-O13 67°; C11-C12-O13-H39 -179°; O1-C2-C15-C16 76°	0.107
5	O1-C2-N3-C4 -8°; C2-N3-C4-C5 -85°; C10-C11-C12-O13 -68°; C11-C12-O13-H39 171°; O1-C2-C15-C16 108°	0.143

**O=C(N[C@@H]1CCCCCCN1)c1cncc2c3c(ccc12)OCC3**

conformer	shape	relative energy (eV)
1	O1-C2-N3-C4 2°; C2-N3-C4-C5 -168°; O1-C2-C12-C13 -138°	0.000
2	O1-C2-N3-C4 2°; C2-N3-C4-C5 -169°; O1-C2-C12-C13 138°	0.002
3	O1-C2-N3-C4 10°; C2-N3-C4-C5 -141°; O1-C2-C12-C13 -134°	0.163
4	O1-C2-N3-C4 1°; C2-N3-C4-C5 -80°; O1-C2-C12-C13 45°	0.165
5	O1-C2-N3-C4 -159°; C2-N3-C4-C5 -168°; O1-C2-C12-C13 62°	0.179

**O=C(N[C@@H]1CCCCCCO1)c1cnc2c(n1)CCC2**

conformer	shape	relative energy (eV)
1	O1-C2-N3-C4 0°; C2-N3-C4-C5 -84°; O1-C2-C12-C13 1°	0.000
2	O1-C2-N3-C4 5°; C2-N3-C4-C5 -158°; O1-C2-C12-C13 3°	0.003
3	O1-C2-N3-C4 6°; C2-N3-C4-C5 -150°; O1-C2-C12-C13 1°	0.035
4	O1-C2-N3-C4 2°; C2-N3-C4-C5 -90°; O1-C2-C12-C13 -1°	0.048
5	O1-C2-N3-C4 5°; C2-N3-C4-C5 -79°; O1-C2-C12-C13 0°	0.069

**O=C(N[C@@H]1CCCCCCS1)[C@@]12CCN[C@@H]1C[C@H]1CCCCC[C@H]12**

conformer	shape	relative energy (eV)
1	O1-C2-N3-C4 3°; C2-N3-C4-C5 -149°; O1-C2-C12-C13 100°; hydrogen bond N3-H···N15 2.16 Å	0.000
2	O1-C2-N3-C4 -5°; C2-N3-C4-C5 -77°; O1-C2-C12-C13 97°; hydrogen bond N3-H···N15 2.17 Å	0.027
3	O1-C2-N3-C4 6°; C2-N3-C4-C5 -75°; O1-C2-C12-C13 -150°	0.134
4	O1-C2-N3-C4 12°; C2-N3-C4-C5 -111°; O1-C2-C12-C13 37°	0.150
5	O1-C2-N3-C4 3°; C2-N3-C4-C5 -76°; O1-C2-C12-C13 -143°	0.235

**O=C(N[C@@H]1CCCCCCS1)[C@]12CCN[C@@H]1C[C@@H]1CCCCC[C@@H]12**

conformer	shape	relative energy (eV)
1	O1-C2-N3-C4 5°; C2-N3-C4-C5 -81°; O1-C2-C12-C13 -82°; hydrogen bond N3-H···N15 1.97 Å	0.000
2	O1-C2-N3-C4 8°; C2-N3-C4-C5 -110°; O1-C2-C12-C13 -85°; hydrogen bond N3-H···N15 1.92 Å	0.027
3	O1-C2-N3-C4 1°; C2-N3-C4-C5 -156°; O1-C2-C12-C13 -177°	0.080
4	O1-C2-N3-C4 6°; C2-N3-C4-C5 -129°; O1-C2-C12-C13 -84°; hydrogen bond N3-H···N15 1.92 Å	0.147